Calculated geometry and vibrations (gas phase, Å, at the energy minimum)

**CC(C)(C)c1cnncc1[N+](=O)[O-], C8H11N3O2**

24
C8H11N3O2
O -1.1011 0.3309 2.5418
N -1.8108 0.2708 1.5493
H -0.2913 2.0292 0.9969
C -0.2802 -0.5876 -0.2534
H -3.2342 -1.7918 0.8989
C 1.7312 0.1981 0.9845
C 0.7781 0.5083 -0.1778
H -0.6207 2.0826 -0.7422
C -2.3250 -1.7345 0.3168
C 0.1439 1.8922 0.0110
C -0.1629 -1.6588 -1.1589
C -1.4318 -0.6842 0.5048
H 2.2909 1.3904 -1.4128
N -2.1190 -2.7079 -0.5559
H 2.2212 -0.7638 0.8311
H 2.1910 -0.3470 -1.6179
H 0.6833 -1.7135 -1.8253
H 0.9625 0.7004 -2.3464
H 2.5019 0.9681 1.0320
H 1.2049 0.1724 1.9349
C 1.5969 0.5536 -1.4720
N -1.0170 -2.6657 -1.3024
H 0.9211 2.6475 -0.0996
O -2.8330 0.9102 1.3627

Harmonic vibrations (cm^-1): 56, 67, 100, 151, 168, 218, 253, 264, 276, 308, 319, 357, 366, 377, 414, 479, 552, 564, 625, 714, 747, 751, 800, 853, 890, 928, 949, 954, 960, 968, 1025, 1056, 1063, 1126, 1180, 1190, 1234, 1245, 1296, 1329, 1333, 1404, 1408, 1413, 1437, 1477, 1487, 1496, 1500, 1518, 1522, 1540, 1575, 1594, 1621, 3037, 3040, 3047, 3110, 3116, 3120, 3124, 3148, 3151, 3202, 3228
Zero-point energy: 501 kJ/mol
Entropy at 298.15 K (vibrations below 60 cm^-1 counted as 60): 452.7 J/(mol K)
Rotational constants (GHz): 0.979, 0.878, 0.550

**FC(F)(F)C[P@@](CCCC[C@@H]1CCCCN1)c1ccccc1, C17H25F3NP**

47
C17H25F3NP
H 5.5356 -3.1217 -2.3670
C -3.8453 1.6624 0.9762
H 3.4629 -4.0200 -3.4948
H 0.6799 -2.6834 0.2779
H -0.0962 -1.9310 -1.1012
H -0.7762 -1.3976 1.8473
H 3.0583 -2.6932 0.3923
H 4.5469 -4.0830 -1.2747
H 4.5908 -1.0396 -1.4501
H -4.0369 2.0906 -2.8555
H 1.3997 -0.4120 1.0809
C -0.9273 0.7282 2.0545
C 4.4550 -1.9712 -0.8934
C 2.0430 -1.8823 -1.1622
P -1.0580 2.2753 1.0520
H 5.2360 -2.0057 -0.1339
C -5.0523 1.4708 0.3170
C -1.5975 3.4515 2.3895
H -0.0673 0.8539 2.7158
H 1.9240 -3.9871 -1.5520
F -0.8889 4.9022 4.0966
C 2.0833 -3.0673 -2.1262
H 2.1465 -0.9619 -1.7509
C -2.6917 2.0139 0.2670
C -0.7480 -0.5217 1.1937
H 0.5817 0.3164 -0.2816
H 1.2630 -2.9905 -2.8435
H -3.8060 1.5337 2.0504
C -0.4526 4.1086 3.1063
C -5.1242 1.6233 -1.0656
C -2.7783 2.1650 -1.1178
H -1.8915 2.4393 -1.6746
F 0.2856 4.8694 2.2934
H -6.0635 1.4708 -1.5781
N 3.1626 -1.8890 -0.2192
F 0.3741 3.2112 3.6668
H -1.5978 -0.6201 0.5116
H -1.8127 0.6296 2.6877
C 3.4236 -3.1406 -2.8510
C 4.5741 -3.1528 -1.8506
H -2.2178 2.9585 3.1387
H -5.9366 1.2037 0.8787
H 3.5249 -2.2667 -3.5015
C 0.5535 -0.5357 0.4030
H -2.1833 4.2442 1.9255
C 0.7314 -1.8189 -0.3948
C -3.9865 1.9701 -1.7827

Harmonic vibrations (cm^-1): 4, 16, 21, 29, 33, 48, 62, 73, 94, 108, 144, 160, 171, 187, 207, 238, 247, 270, 312, 332, 334, 360, 380, 404, 420, 449, 458, 477, 485, 508, 541, 542, 585, 625, 654, 663, 708, 709, 741, 751, 768, 777, 802, 819, 854, 857, 861, 865, 866, 894, 927, 939, 947, 972, 993, 1001, 1010, 1016, 1021, 1046, 1057, 1068, 1075, 1081, 1095, 1099, 1116, 1126, 1132, 1144, 1147, 1155, 1175, 1196, 1203, 1218, 1242, 1260, 1268, 1286, 1292, 1297, 1304, 1309, 1328, 1334, 1336, 1342, 1352, 1364, 1374, 1377, 1387, 1397, 1399, 1415, 1456, 1463, 1470, 1472, 1480, 1489, 1492, 1495, 1502, 1506, 1514, 1518, 1620, 1636, 2988, 2998, 3008, 3014, 3015, 3020, 3025, 3026, 3031, 3047, 3052, 3060, 3064, 3071, 3077, 3083, 3086, 3090, 3126, 3170, 3174, 3186, 3196, 3207, 3473
Zero-point energy: 1046 kJ/mol
Entropy at 298.15 K (vibrations below 60 cm^-1 counted as 60): 662.0 J/(mol K)
Rotational constants (GHz): 0.299, 0.114, 0.089